## Electron affinities of radicals (calculated, isolated molecules, 298.15 K, machine-learned potential, ±0.5 kcal/mol)

radical: anion, electron affinity (kcal/mol)
- COC(=O)[CH]C(C)CC=O: COC(=O)[CH-]C(C)CC=O, 44.7
- COC(=O)CC(C)[CH]C=O: COC(=O)CC(C)[CH-]C=O, 45.6